**Conformers (calculated, gas phase, atoms numbered as in the SMILES, hydrogens last, ±0.1 kcal/mol)**

C=CCC(=O)[C@H](O)CC(C)=O:

{"conformer": "1", "shape": "C1-C2-C3-C4 128°; C2-C3-C4-O5 16°; C3-C4-C6-O7 -34°; C4-C6-O7-H18 -73°; C4-C6-C8-C9 60°; hydrogen bond O7-H···O11 2.00 Å", "delta_e_kcal_per_mol": 0.00}
{"conformer": "2", "shape": "C1-C2-C3-C4 -126°; C2-C3-C4-O5 5°; C3-C4-C6-O7 -20°; C4-C6-O7-H18 -69°; C4-C6-C8-C9 62°; hydrogen bond O7-H···O11 2.05 Å", "delta_e_kcal_per_mol": 0.17}
{"conformer": "3", "shape": "C1-C2-C3-C4 112°; C2-C3-C4-O5 86°; C3-C4-C6-O7 -49°; C4-C6-O7-H18 -75°; C4-C6-C8-C9 61°; hydrogen bond O7-H···O11 1.96 Å", "delta_e_kcal_per_mol": 0.24}
{"conformer": "4", "shape": "C1-C2-C3-C4 -119°; C2-C3-C4-O5 -81°; C3-C4-C6-O7 -33°; C4-C6-O7-H18 -68°; C4-C6-C8-C9 60°; hydrogen bond O7-H···O11 2.04 Å", "delta_e_kcal_per_mol": 0.28}
{"conformer": "5", "shape": "C1-C2-C3-C4 14°; C2-C3-C4-O5 -83°; C3-C4-C6-O7 -41°; C4-C6-O7-H18 -70°; C4-C6-C8-C9 61°; hydrogen bond O7-H···O11 2.04 Å", "delta_e_kcal_per_mol": 1.09}

CCc1cnc(CO)nc1:

{"conformer": "1", "shape": "C1-C2-C3-C4 -89°; N5-C6-C7-O8 179°; C6-C7-O8-H19 1°; hydrogen bond O8-H···N9 2.02 Å", "delta_e_kcal_per_mol": 0.00}
{"conformer": "2", "shape": "C1-C2-C3-C4 -1°; N5-C6-C7-O8 -180°; C6-C7-O8-H19 0°; hydrogen bond O8-H···N9 2.01 Å", "delta_e_kcal_per_mol": 0.90}
{"conformer": "3", "shape": "C1-C2-C3-C4 -90°; N5-C6-C7-O8 89°; C6-C7-O8-H19 180°", "delta_e_kcal_per_mol": 5.19}
{"conformer": "4", "shape": "C1-C2-C3-C4 -90°; N5-C6-C7-O8 -89°; C6-C7-O8-H19 178°", "delta_e_kcal_per_mol": 5.23}

C[S@](=O)[C@H]1C=CCC[C@H]1Br:

{"conformer": "1", "shape": "C1-S2-C4-C5 176°", "delta_e_kcal_per_mol": 0.00}
{"conformer": "2", "shape": "C1-S2-C4-C5 58°", "delta_e_kcal_per_mol": 0.29}
{"conformer": "3", "shape": "C1-S2-C4-C5 133°", "delta_e_kcal_per_mol": 1.19}
{"conformer": "4", "shape": "C1-S2-C4-C5 84°", "delta_e_kcal_per_mol": 3.03}
{"conformer": "5", "shape": "C1-S2-C4-C5 -56°", "delta_e_kcal_per_mol": 3.22}

C[S@](=O)[C@H]1C=CCC[C@@H]1Br:

{"conformer": "1", "shape": "C1-S2-C4-C5 54°", "delta_e_kcal_per_mol": 0.00}
{"conformer": "2", "shape": "C1-S2-C4-C5 157°", "delta_e_kcal_per_mol": 1.00}
{"conformer": "3", "shape": "C1-S2-C4-C5 -67°", "delta_e_kcal_per_mol": 1.01}
{"conformer": "4", "shape": "C1-S2-C4-C5 73°", "delta_e_kcal_per_mol": 1.68}
{"conformer": "5", "shape": "C1-S2-C4-C5 -56°", "delta_e_kcal_per_mol": 4.32}

C[S@](=O)[C@@H]1C=CCC[C@H]1Br:

{"conformer": "1", "shape": "C1-S2-C4-C5 -67°", "delta_e_kcal_per_mol": 0.00}
{"conformer": "2", "shape": "C1-S2-C4-C5 -159°", "delta_e_kcal_per_mol": 1.11}
{"conformer": "3", "shape": "C1-S2-C4-C5 65°", "delta_e_kcal_per_mol": 1.81}
{"conformer": "4", "shape": "C1-S2-C4-C5 -166°", "delta_e_kcal_per_mol": 2.54}
{"conformer": "5", "shape": "C1-S2-C4-C5 60°", "delta_e_kcal_per_mol": 2.91}

C[S@](=O)[C@@H]1C=CCC[C@@H]1Br:

{"conformer": "1", "shape": "C1-S2-C4-C5 -70°", "delta_e_kcal_per_mol": 0.00}
{"conformer": "2", "shape": "C1-S2-C4-C5 34°", "delta_e_kcal_per_mol": 1.18}
{"conformer": "3", "shape": "C1-S2-C4-C5 65°", "delta_e_kcal_per_mol": 1.22}
{"conformer": "4", "shape": "C1-S2-C4-C5 -33°", "delta_e_kcal_per_mol": 2.56}
{"conformer": "5", "shape": "C1-S2-C4-C5 -147°", "delta_e_kcal_per_mol": 3.75}